Geometry (calculated, gas phase, Å, at the energy minimum)

29
C11H12N2O4
C -2.303 -0.483 0.069
H 3.895 -2.001 2.742
H -0.603 3.447 -2.575
O -1.509 0.314 -0.630
H 3.494 -0.665 -0.573
H -0.108 0.380 2.636
N -2.780 -1.233 -2.260
H 0.205 3.179 -0.305
C 1.576 0.246 -0.290
C 0.688 0.166 1.935
H 1.484 0.539 -1.328
H -2.685 -2.477 -0.582
C 1.821 -0.509 2.368
C -0.419 2.420 -0.760
H -1.480 1.820 -2.482
N 4.005 -1.453 1.906
C 2.706 -0.435 0.132
C 2.842 -0.822 1.469
O -2.461 -0.479 1.260
H -4.101 -1.380 -0.646
C 0.552 0.554 0.605
O -1.909 -1.898 -2.795
O -3.454 -0.370 -2.799
C -0.695 1.250 0.132
C -0.859 2.565 -2.007
C -3.034 -1.476 -0.815
H 4.498 -1.962 1.192
H 1.915 -0.800 3.406
H -1.281 1.563 0.996
SMILES: C=C[C@@H](OC(=O)C[N+](=O)[O-])c1ccc(N)cc1